Calculated proton affinities (gas phase, 298.15 K, from a machine-learned potential, ±0.5 kcal/mol)

**COC1CCCC(NC(C)=O)C1**

| ion formed | atom | proton affinity (kcal/mol) |
| --- | --- | --- |
| COC1CCCC(NC(C)=[OH+])C1 | O | 225.2 |

**O=C(O)C1CC(Br)CO1**

| ion formed | atom | proton affinity (kcal/mol) |
| --- | --- | --- |
| OC(=[OH+])C1CC(Br)CO1 | O | 200.1 |
| O=C(O)C1CC(Br)C[OH+]1 | O | 196.4 |
| O=C([OH2+])C1CC(Br)CO1 | O | 181.3 |

**C1=CC(Cc2ccccc2)C=CO1**

| ion formed | atom | proton affinity (kcal/mol) |
| --- | --- | --- |
| C1=CC(Cc2ccccc2)C=C[OH+]1 | O | 188.5 |

**OB(O)C1COOO1**

| ion formed | atom | proton affinity (kcal/mol) |
| --- | --- | --- |
| OB(O)C1CO[OH+]O1 | O | 169.5 |

**C=C(C)C(CNC(C)=O)(OC)OC**

| ion formed | atom | proton affinity (kcal/mol) |
| --- | --- | --- |
| C=C(C)C(CNC(C)=[OH+])(OC)OC | O | 222.6 |

**NCc1cccc(NCS)c1**

| ion formed | atom | proton affinity (kcal/mol) |
| --- | --- | --- |
| [NH3+]Cc1cccc(NCS)c1 | N | 224.4 |
| NCc1cccc([NH2+]CS)c1 | N | 218.6 |